Calculated positions (Å), a molecule relaxed and distorted. Atoms in the order of the SMILES, hydrogens last

## CN(C)[C@@H]1CC[C@H]1F

Relaxed:
C1: at (0.637, -1.593, 1.285)
N2: at (0.643, -0.203, 0.868)
C3: at (0.344, 0.666, 1.995)
C4: at (-0.312, 0.010, -0.190)
C5: at (-0.062, -0.672, -1.552)
C6: at (-0.598, 0.613, -2.231)
C7: at (-0.263, 1.342, -0.933)
F8: at (-1.136, 2.330, -0.523)
H9: at (0.885, -2.234, 0.441)
H10: at (-0.342, -1.905, 1.683)
H11: at (1.384, -1.742, 2.062)
H12: at (-0.639, 0.444, 2.438)
H13: at (1.106, 0.541, 2.762)
H14: at (0.343, 1.705, 1.671)
H15: at (-1.351, -0.174, 0.135)
H16: at (1.006, -0.802, -1.718)
H17: at (-0.585, -1.602, -1.755)
H18: at (-0.126, 0.956, -3.147)
H19: at (-1.677, 0.568, -2.363)
H20: at (0.746, 1.755, -0.926)

0.444 eV higher:
C1: at (0.627, -1.565, 1.322)
N2: at (0.609, -0.205, 0.849)
C3: at (0.342, 0.697, 2.016)
C4: at (-0.274, 0.042, -0.162)
C5: at (-0.050, -0.676, -1.559)
C6: at (-0.617, 0.605, -2.184)
C7: at (-0.263, 1.343, -0.944)
F8: at (-1.121, 2.349, -0.542)
H9: at (0.882, -2.220, 0.455)
H10: at (-0.315, -1.912, 1.686)
H11: at (1.350, -1.748, 2.047)
H12: at (-0.656, 0.448, 2.408)
H13: at (1.108, 0.529, 2.746)
H14: at (0.364, 1.709, 1.694)
H15: at (-1.356, -0.186, 0.142)
H16: at (1.018, -0.773, -1.742)
H17: at (-0.586, -1.621, -1.725)
H18: at (-0.114, 0.963, -3.169)
H19: at (-1.685, 0.545, -2.357)
H20: at (0.740, 1.795, -0.936)